# Computed deprotonation enthalpies (isolated molecules, 298.15 K, ±0.5 kcal/mol)

## O=CCC(=O)C1CCC1

ion formed: atom, deprotonation enthalpy (kcal/mol)
O=C[CH-]C(=O)C1CCC1: C, 336.2
O=CCC(=O)[C-]1CCC1: C, 358.7

## COC(C)(O)C=O

COC(C)([O-])C=O: O, 355.9

## CC(=O)OCC(=N)N

[CH2-]C(=O)OCC(=N)N: C, 359.8
CC(=O)OCC(=N)[NH-]: N, 360.3